## Computed electron affinities of radicals (isolated molecules, 298.15 K, from a machine-learned potential, ±0.02 eV)

{"radical": "C=CCN=CCC[NH]", "anion": "C=CCN=CCC[NH-]", "electron_affinity_ev": 0.980}
{"radical": "C=CCN=CC[NH]", "anion": "C=CCN=CC[NH-]", "electron_affinity_ev": 1.089}
{"radical": "[CH2]C(=O)NCC=NCC=C", "anion": "C=CCN=CCNC([CH2-])=O", "electron_affinity_ev": 1.650}
{"radical": "C=CCN=C[CH]C(N)=O", "anion": "C=CCN=C[CH-]C(N)=O", "electron_affinity_ev": 2.262}
{"radical": "C=CCN=CC[N]C(C)=O", "anion": "C=CCN=CC[N-]C(C)=O", "electron_affinity_ev": 2.805}
{"radical": "C=CCN=CCC([NH])=O", "anion": "C=CCN=CCC([NH-])=O", "electron_affinity_ev": 3.103}